Reaction energies (calculated, isolated molecules, 298.15 K, machine-learned potential, ±0.03 eV)

reaction	type	reaction enthalpy (eV)	ΔG (eV)
CC1C(Cl)CCC1B(O)O + Cl = CC1CCCC1B(O)O + ClCl	reverse of the chlorination of a saturated carbon	1.413	1.359
OB(O)C1CCCC1CCl + Cl = CC1CCCC1B(O)O + ClCl	reverse of the chlorination of a saturated carbon	1.188	1.155